Geometry and vibrations of C=CC[C@@H](C=O)/C=C\F, C7H9FO, computed (isolated molecules, Å, at the energy minimum)

18
C=CC[C@@H](C=O)/C=C\F
H -3.090 -1.611 -0.780
H 1.805 0.630 -0.340
C 0.634 -0.273 1.164
F 2.844 0.077 1.818
C 0.742 0.542 -0.091
H 0.472 -1.028 -1.528
C -2.030 -1.498 -0.957
H 1.578 -1.035 2.932
C -1.462 -0.295 -1.028
H -1.448 -2.402 -1.085
C 0.301 1.967 0.190
C 1.626 -0.458 2.023
H 0.746 2.414 1.098
H -2.068 0.593 -0.900
O -0.455 2.597 -0.505
C -0.001 -0.077 -1.280
H 0.121 0.591 -2.134
H -0.315 -0.733 1.402

Frequencies (harmonic, cm-1): 30, 80, 96, 100, 153, 220, 254, 269, 416, 439, 525, 610, 646, 786, 796, 825, 895, 910, 936, 941, 1002, 1019, 1037, 1099, 1118, 1176, 1229, 1269, 1294, 1317, 1321, 1363, 1411, 1420, 1458, 1484, 1691, 1716, 1778, 2932, 3029, 3049, 3097, 3140, 3172, 3195, 3234, 3235
Zero-point energy: 3.919 eV
Entropy at 298.15 K (vibrations below 60 cm^-1 counted as 60): 410.9 J/(mol K)
Rotational constants (GHz): 2.141, 1.066, 0.795